# Computed vibrations of N#CC(F)(F)[C@H]1N[C@](N)(CO)[C@@H](Cl)C[C@H]1NN, C8H14ClF2N5O (isolated molecules, harmonic)

Frequencies (harmonic, cm-1): 49, 60, 86, 103, 113, 137, 158, 179, 196, 207, 226, 256, 259, 274, 324, 329, 354, 375, 382, 390, 415, 463, 479, 489, 520, 552, 595, 598, 628, 654, 706, 740, 774, 796, 842, 859, 880, 907, 942, 952, 977, 1005, 1047, 1069, 1091, 1108, 1131, 1138, 1163, 1178, 1194, 1217, 1222, 1256, 1272, 1281, 1298, 1321, 1333, 1348, 1361, 1369, 1381, 1391, 1409, 1451, 1485, 1498, 1524, 1532, 1654, 1675, 2302, 3020, 3046, 3064, 3077, 3115, 3124, 3137, 3460, 3501, 3502, 3508, 3578, 3592, 3754
Zero-point energy: 155.0 kcal/mol
Entropy at 298.15 K (vibrations below 60 cm^-1 counted as 60): 542.1 J/(mol K)
Rotational constants (GHz): 0.536, 0.375, 0.271